**Computed vibrations (isolated molecules, harmonic)**

CN(C)[C@H]1CC[C@@H]2CSC[C@H]([C@@H](O)c3nnn[nH]3)C[C@]21N, C13H24N6OS:

Vibrational wavenumbers, cm⁻¹: 39, 41, 59, 68, 84, 105, 128, 134, 162, 199, 216, 233, 243, 243, 255, 265, 271, 285, 300, 312, 327, 358, 382, 391, 404, 454, 471, 521, 550, 571, 603, 631, 642, 699, 711, 732, 742, 749, 775, 790, 828, 845, 851, 859, 876, 906, 925, 937, 956, 998, 1001, 1005, 1010, 1032, 1056, 1062, 1072, 1082, 1089, 1105, 1115, 1121, 1131, 1135, 1161, 1165, 1177, 1190, 1196, 1216, 1244, 1253, 1255, 1258, 1268, 1274, 1285, 1309, 1312, 1317, 1326, 1335, 1344, 1348, 1359, 1362, 1382, 1395, 1415, 1440, 1446, 1464, 1472, 1476, 1479, 1481, 1492, 1495, 1506, 1512, 1517, 1521, 1524, 1600, 1658, 2949, 2959, 2997, 3019, 3038, 3039, 3043, 3050, 3055, 3066, 3070, 3075, 3084, 3089, 3093, 3104, 3106, 3109, 3123, 3143, 3370, 3495, 3572, 3669
Zero-point energy: 244.0 kcal/mol
Entropy at 298.15 K (vibrations below 60 cm^-1 counted as 60): 604.2 J/(mol K)
Rotational constants (GHz): 0.530, 0.168, 0.150

CN(C)[C@H]1CC[C@@H]2NCCCC[C@@H]12, C11H22N2:

Vibrational wavenumbers, cm⁻¹: 61, 105, 119, 164, 186, 224, 252, 260, 277, 319, 321, 363, 378, 381, 425, 477, 492, 523, 540, 564, 654, 736, 790, 820, 842, 875, 896, 932, 952, 970, 979, 989, 1024, 1052, 1068, 1080, 1091, 1100, 1114, 1125, 1141, 1154, 1166, 1186, 1190, 1216, 1224, 1256, 1257, 1261, 1294, 1306, 1310, 1325, 1328, 1351, 1352, 1361, 1375, 1385, 1390, 1399, 1405, 1420, 1442, 1472, 1485, 1492, 1492, 1493, 1498, 1502, 1504, 1508, 1512, 1513, 1520, 2888, 2921, 2928, 2931, 2936, 3027, 3034, 3034, 3038, 3050, 3060, 3067, 3071, 3080, 3080, 3082, 3095, 3096, 3110, 3134, 3138, 3507
Zero-point energy: 204.9 kcal/mol
Entropy at 298.15 K (vibrations below 60 cm^-1 counted as 60): 454.1 J/(mol K)
Rotational constants (GHz): 1.384, 0.556, 0.441

CN(C)[C@H]1CC[C@H]2NCS[C@@]21C, C9H18N2S:

Vibrational wavenumbers, cm⁻¹: 95, 109, 134, 169, 212, 238, 261, 269, 276, 306, 314, 339, 361, 390, 452, 481, 497, 533, 594, 608, 689, 699, 826, 852, 857, 889, 932, 950, 974, 1007, 1041, 1053, 1069, 1070, 1078, 1090, 1123, 1159, 1164, 1189, 1198, 1213, 1237, 1260, 1272, 1279, 1298, 1316, 1321, 1329, 1350, 1390, 1410, 1421, 1443, 1473, 1481, 1490, 1493, 1496, 1500, 1503, 1506, 1511, 1519, 1522, 2914, 2936, 2950, 3013, 3041, 3061, 3068, 3082, 3082, 3088, 3108, 3114, 3126, 3128, 3134, 3137, 3147, 3515
Zero-point energy: 169.0 kcal/mol
Entropy at 298.15 K (vibrations below 60 cm^-1 counted as 60): 442.9 J/(mol K)
Rotational constants (GHz): 1.351, 0.701, 0.538

CN(C)[C@H]1CC[C@@H]2NCS[C@@]21C, C9H18N2S:

Vibrational wavenumbers, cm⁻¹: 42, 96, 143, 177, 233, 239, 263, 270, 273, 296, 329, 346, 375, 396, 458, 492, 500, 534, 580, 608, 691, 702, 823, 848, 865, 894, 928, 947, 982, 1006, 1027, 1065, 1069, 1083, 1098, 1119, 1123, 1149, 1155, 1157, 1183, 1200, 1230, 1260, 1267, 1279, 1309, 1323, 1333, 1341, 1348, 1377, 1388, 1416, 1443, 1474, 1482, 1488, 1492, 1496, 1498, 1502, 1502, 1510, 1515, 1520, 2896, 2934, 2951, 3034, 3038, 3045, 3053, 3067, 3083, 3088, 3104, 3111, 3117, 3129, 3139, 3143, 3144, 3496
Zero-point energy: 168.9 kcal/mol
Entropy at 298.15 K (vibrations below 60 cm^-1 counted as 60): 445.2 J/(mol K)
Rotational constants (GHz): 1.296, 0.713, 0.555

CN(C)[C@H]1CC[C@H]2SCCCC[C@@]21S(N)(=O)=O, C11H22N2O2S2:

Vibrational wavenumbers, cm⁻¹: 74, 88, 113, 124, 144, 165, 185, 198, 217, 228, 236, 267, 271, 285, 308, 311, 326, 334, 362, 368, 394, 434, 443, 453, 491, 518, 530, 565, 605, 613, 625, 682, 699, 775, 796, 835, 851, 878, 898, 919, 945, 975, 982, 1000, 1022, 1051, 1064, 1069, 1082, 1088, 1097, 1122, 1125, 1135, 1150, 1181, 1189, 1195, 1207, 1233, 1250, 1260, 1279, 1286, 1294, 1310, 1319, 1321, 1342, 1359, 1369, 1377, 1379, 1386, 1398, 1414, 1443, 1468, 1473, 1487, 1488, 1493, 1498, 1503, 1506, 1515, 1517, 1531, 1549, 2881, 2949, 2955, 3018, 3026, 3034, 3044, 3052, 3066, 3070, 3078, 3091, 3091, 3098, 3102, 3111, 3118, 3135, 3157, 3171, 3475, 3615
Zero-point energy: 212.5 kcal/mol
Entropy at 298.15 K (vibrations below 60 cm^-1 counted as 60): 535.5 J/(mol K)
Rotational constants (GHz): 0.626, 0.339, 0.328